Geometry and vibrations (calculated, gas phase, Å, at the energy minimum):

CN[C@@]1(C(C)=O)CC[C@H](C(=O)N[C@]23CCCC[C@@H]2CNCC3)N1, C17H30N4O2:

53
CN[C@@]1(C(C)=O)CC[C@H](C(=O)N[C@]23CCCC[C@@H]2CNCC3)N1 C17H30N4O2
C 2.8007 1.0842 -3.0101
N 1.5403 0.7701 -3.6775
C 0.7432 -0.2409 -2.9995
C -0.6266 -0.3002 -3.6905
C -0.6558 -0.2086 -5.1905
O -1.6392 -0.4387 -3.0377
C 1.3955 -1.6516 -3.1174
C 1.2317 -2.2695 -1.7319
C 1.2972 -1.0345 -0.8411
C 0.7963 -1.2629 0.5746
O 0.9840 -2.3271 1.1450
N 0.1626 -0.1978 1.1123
C -0.4579 -0.1553 2.4407
C -1.5352 -1.2397 2.5466
C -2.6526 -1.0337 1.5294
C -3.2839 0.3487 1.6683
C -2.2325 1.4527 1.5870
C -1.1183 1.2248 2.6048
C -0.0768 2.3437 2.6225
N 0.9753 2.1601 3.6151
C 1.6033 0.8446 3.5006
C 0.6162 -0.3181 3.5202
N 0.5400 0.0000 -1.5628
H 2.6692 1.3621 -1.9606
H 3.4772 0.2336 -3.0634
H 3.2729 1.9103 -3.5367
H 0.9956 1.6246 -3.7052
H -1.6039 -0.5943 -5.5527
H -0.5604 0.8377 -5.4816
H 0.1841 -0.7339 -5.6375
H 2.4466 -1.5366 -3.3764
H 0.9343 -2.2440 -3.9067
H 1.9893 -3.0113 -1.4938
H 0.2516 -2.7362 -1.6224
H 2.3396 -0.7076 -0.7587
H 0.1176 0.6185 0.5249
H -1.0702 -2.2169 2.4260
H -1.9492 -1.1916 3.5583
H -3.4105 -1.8078 1.6553
H -2.2528 -1.1513 0.5185
H -3.7877 0.4145 2.6377
H -4.0465 0.4971 0.9028
H -2.6902 2.4279 1.7683
H -1.8218 1.4925 0.5727
H -1.5808 1.2036 3.5997
H 0.4022 2.4346 1.6420
H -0.5722 3.2975 2.8109
H 0.5714 2.2523 4.5400
H 2.3286 0.7395 4.3068
H 2.1649 0.8296 2.5635
H 1.1302 -1.2681 3.3728
H 0.1157 -0.3546 4.4926
H -0.4523 -0.1721 -1.4051

Vibrational wavenumbers, cm⁻¹: 15, 22, 52, 59, 72, 81, 118, 132, 136, 140, 160, 162, 183, 224, 231, 242, 267, 284, 310, 319, 334, 340, 359, 368, 376, 410, 419, 441, 456, 493, 513, 526, 538, 552, 567, 574, 605, 616, 637, 679, 734, 748, 789, 803, 817, 826, 829, 856, 863, 892, 897, 913, 919, 936, 959, 970, 976, 990, 1004, 1009, 1016, 1024, 1048, 1050, 1055, 1072, 1098, 1100, 1111, 1118, 1140, 1149, 1156, 1157, 1164, 1164, 1177, 1195, 1199, 1222, 1234, 1238, 1252, 1265, 1273, 1294, 1297, 1311, 1316, 1322, 1336, 1343, 1345, 1363, 1367, 1374, 1376, 1386, 1387, 1397, 1399, 1402, 1405, 1452, 1465, 1477, 1478, 1484, 1487, 1488, 1489, 1492, 1496, 1496, 1500, 1502, 1508, 1512, 1515, 1538, 1559, 1734, 1764, 2993, 3011, 3013, 3016, 3016, 3019, 3021, 3027, 3032, 3038, 3055, 3060, 3060, 3070, 3074, 3077, 3082, 3093, 3098, 3099, 3109, 3114, 3130, 3131, 3135, 3168, 3429, 3494, 3500, 3605
Zero-point energy: 1244.4 kJ/mol
Entropy at 298.15 K (vibrations below 60 cm^-1 counted as 60): 644.3 J/(mol K)
Rotational constants (GHz): 0.416, 0.166, 0.154

CN[C@@]1(C(C)=O)CCC[C@H]2SCC[C@@H]2[C@@H]1F, C12H20FNOS:

36
CN[C@@]1(C(C)=O)CCC[C@H]2SCC[C@@H]2[C@@H]1F C12H20FNOS
C -0.9291 -1.6948 -2.7250
N -0.1604 -0.6185 -2.1030
C -0.7707 -0.0483 -0.9021
C -2.0348 0.7724 -1.2887
C -3.1657 0.9478 -0.3136
O -2.0703 1.2827 -2.3877
C -1.0621 -1.1779 0.0963
C -1.0682 -0.8457 1.5928
C 0.3223 -0.9187 2.2222
C 1.2200 0.2413 1.8296
S 2.8853 0.0418 2.5590
C 3.7592 0.7272 1.1121
C 2.6823 1.3276 0.2195
C 1.4605 0.4198 0.3297
C 0.2616 0.9845 -0.4178
F -0.3729 1.9485 0.3784
H -0.9009 -2.5886 -2.1068
H -0.4634 -1.9383 -3.6769
H -1.9760 -1.4324 -2.9148
H -0.1119 0.1355 -2.7798
H -3.5465 -0.0145 0.0254
H -2.8060 1.4859 0.5618
H -3.9599 1.5131 -0.7916
H -2.0129 -1.6360 -0.1793
H -0.3033 -1.9453 -0.0701
H -1.7037 -1.5775 2.0937
H -1.5113 0.1314 1.7863
H 0.2271 -0.9326 3.3097
H 0.8033 -1.8576 1.9362
H 0.7955 1.1647 2.2218
H 4.2869 -0.0774 0.6033
H 4.4831 1.4665 1.4451
H 3.0271 1.4123 -0.8119
H 2.4163 2.3260 0.5733
H 1.6991 -0.5479 -0.1207
H 0.6003 1.5229 -1.3060

Vibrational wavenumbers, cm⁻¹: 59, 67, 71, 98, 133, 136, 160, 178, 186, 220, 233, 252, 266, 275, 318, 336, 363, 382, 400, 431, 473, 481, 512, 527, 581, 644, 655, 706, 728, 800, 828, 840, 849, 872, 912, 954, 958, 974, 986, 998, 1018, 1028, 1056, 1062, 1091, 1101, 1130, 1132, 1145, 1154, 1173, 1178, 1189, 1204, 1233, 1261, 1264, 1288, 1304, 1312, 1321, 1326, 1355, 1370, 1380, 1385, 1390, 1395, 1409, 1417, 1460, 1474, 1483, 1491, 1492, 1497, 1504, 1506, 1512, 1518, 1544, 1757, 2994, 3029, 3038, 3039, 3048, 3048, 3053, 3056, 3067, 3070, 3082, 3086, 3095, 3099, 3100, 3127, 3133, 3137, 3162, 3498
Zero-point energy: 820.1 kJ/mol
Entropy at 298.15 K (vibrations below 60 cm^-1 counted as 60): 530.7 J/(mol K)
Rotational constants (GHz): 0.858, 0.320, 0.306

CN[C@@]1(C(C)=O)CCCC[C@@H]1OC(F)(F)F, C10H16F3NO2:

32
CN[C@@]1(C(C)=O)CCCC[C@@H]1OC(F)(F)F C10H16F3NO2
C 1.0680 2.4257 -1.3541
N 0.6457 1.0337 -1.4677
C 0.4447 0.3614 -0.1881
C 1.8134 0.1359 0.5091
C 1.9310 0.2113 2.0050
O 2.7742 -0.1061 -0.1894
C -0.5616 1.1097 0.6872
C -1.9251 1.2184 0.0125
C -2.4737 -0.1688 -0.3023
C -1.4968 -0.9573 -1.1671
C -0.1176 -1.0285 -0.5386
O -0.1912 -1.7708 0.7123
C 0.2253 -3.0385 0.6695
F -0.4341 -3.7748 -0.2332
F 0.0336 -3.5766 1.8634
F 1.5242 -3.1449 0.3693
H 1.8995 2.5813 -0.6561
H 1.3845 2.7689 -2.3360
H 0.2325 3.0492 -1.0414
H 1.3879 0.5272 -1.9380
H 1.6617 1.2102 2.3495
H 1.2412 -0.4900 2.4721
H 2.9526 -0.0156 2.2937
H -0.6730 0.5644 1.6254
H -0.1719 2.0960 0.9414
H -1.8337 1.7935 -0.9106
H -2.6114 1.7561 0.6677
H -3.4327 -0.0924 -0.8148
H -2.6520 -0.7081 0.6309
H -1.3836 -0.4693 -2.1348
H -1.8558 -1.9712 -1.3402
H 0.5940 -1.5301 -1.1967

Vibrational wavenumbers, cm⁻¹: 31, 55, 67, 74, 122, 140, 163, 177, 179, 194, 235, 252, 280, 312, 337, 376, 380, 412, 437, 476, 488, 512, 565, 598, 620, 634, 655, 676, 730, 808, 828, 862, 875, 916, 927, 952, 968, 995, 1031, 1045, 1063, 1069, 1096, 1113, 1131, 1166, 1172, 1190, 1198, 1217, 1247, 1261, 1296, 1307, 1313, 1321, 1351, 1380, 1384, 1392, 1396, 1402, 1418, 1460, 1471, 1478, 1485, 1492, 1495, 1504, 1510, 1517, 1540, 1760, 2986, 3039, 3044, 3048, 3054, 3064, 3076, 3086, 3089, 3093, 3101, 3117, 3123, 3132, 3164, 3501
Zero-point energy: 692.0 kJ/mol
Entropy at 298.15 K (vibrations below 60 cm^-1 counted as 60): 526.4 J/(mol K)
Rotational constants (GHz): 0.750, 0.451, 0.357